Conformers (calculated, gas phase, atoms numbered as in the SMILES, hydrogens last, ±0.4 kJ/mol)

COc1ccc([C@@H]2COC(=O)[C@@H]2C(N)=O)cc1:

{"conformer": "1", "shape": "C1-O2-C3-C4 179°; C5-C6-C7-C8 29°; C10-C12-C13-N14 7°; C12-C13-N14-H27 177°; hydrogen bond N14-H···O11 2.01 Å", "delta_e_kj_per_mol": 0.0}
{"conformer": "2", "shape": "C1-O2-C3-C4 1°; C5-C6-C7-C8 30°; C10-C12-C13-N14 6°; C12-C13-N14-H27 6°; hydrogen bond N14-H···O11 2.01 Å", "delta_e_kj_per_mol": 0.2}

CC(=O)[C@@](CCO)([C@@H]1CCCS[C@@H]2CCCCC[C@@H]2C1)S(C)(=O)=O:

{"conformer": "1", "shape": "C1-C2-C4-C5 -173°; C2-C4-C5-C6 -76°; C4-C5-C6-O7 56°; C5-C6-O7-H32 26°; C2-C4-C8-C9 -57°; hydrogen bond O7-H···O3 1.94 Å", "delta_e_kj_per_mol": 0.0}
{"conformer": "2", "shape": "C1-C2-C4-C5 -169°; C2-C4-C5-C6 167°; C4-C5-C6-O7 -180°; C5-C6-O7-H32 -74°; C2-C4-C8-C9 -63°", "delta_e_kj_per_mol": 14.9}
{"conformer": "3", "shape": "C1-C2-C4-C5 -152°; C2-C4-C5-C6 -173°; C4-C5-C6-O7 -171°; C5-C6-O7-H32 -62°; C2-C4-C8-C9 71°", "delta_e_kj_per_mol": 17.0}
{"conformer": "4", "shape": "C1-C2-C4-C5 15°; C2-C4-C5-C6 170°; C4-C5-C6-O7 175°; C5-C6-O7-H32 -179°; C2-C4-C8-C9 -68°", "delta_e_kj_per_mol": 17.1}
{"conformer": "5", "shape": "C1-C2-C4-C5 175°; C2-C4-C5-C6 73°; C4-C5-C6-O7 -180°; C5-C6-O7-H32 173°; C2-C4-C8-C9 -44°", "delta_e_kj_per_mol": 22.1}

CC(=O)[C@@](CCO)([C@@H]1CCCS[C@@H]2CCCCC[C@H]2C1)S(C)(=O)=O:

{"conformer": "1", "shape": "C1-C2-C4-C5 12°; C2-C4-C5-C6 -69°; C4-C5-C6-O7 176°; C5-C6-O7-H32 76°; C2-C4-C8-C9 -59°", "delta_e_kj_per_mol": 0.0}
{"conformer": "2", "shape": "C1-C2-C4-C5 -176°; C2-C4-C5-C6 71°; C4-C5-C6-O7 -169°; C5-C6-O7-H32 70°; C2-C4-C8-C9 -45°", "delta_e_kj_per_mol": 1.3}
{"conformer": "3", "shape": "C1-C2-C4-C5 22°; C2-C4-C5-C6 74°; C4-C5-C6-O7 -56°; C5-C6-O7-H32 173°; C2-C4-C8-C9 -50°", "delta_e_kj_per_mol": 6.7}
{"conformer": "4", "shape": "C1-C2-C4-C5 -7°; C2-C4-C5-C6 -49°; C4-C5-C6-O7 -41°; C5-C6-O7-H32 -52°; C2-C4-C8-C9 -55°; hydrogen bond O7-H···O23 2.01 Å", "delta_e_kj_per_mol": 7.4}
{"conformer": "5", "shape": "C1-C2-C4-C5 8°; C2-C4-C5-C6 -71°; C4-C5-C6-O7 172°; C5-C6-O7-H32 76°; C2-C4-C8-C9 -58°", "delta_e_kj_per_mol": 9.8}

CC(=O)[C@@](CCO)([C@@H]1CCCS[C@H]2CCCCC[C@H]2C1)S(C)(=O)=O:

{"conformer": "1", "shape": "C1-C2-C4-C5 21°; C2-C4-C5-C6 79°; C4-C5-C6-O7 -66°; C5-C6-O7-H32 179°; C2-C4-C8-C9 -53°", "delta_e_kj_per_mol": 0.0}
{"conformer": "2", "shape": "C1-C2-C4-C5 29°; C2-C4-C5-C6 71°; C4-C5-C6-O7 -60°; C5-C6-O7-H32 175°; C2-C4-C8-C9 -47°", "delta_e_kj_per_mol": 2.4}
{"conformer": "3", "shape": "C1-C2-C4-C5 -177°; C2-C4-C5-C6 68°; C4-C5-C6-O7 86°; C5-C6-O7-H32 175°; C2-C4-C8-C9 -54°", "delta_e_kj_per_mol": 18.2}
{"conformer": "4", "shape": "C1-C2-C4-C5 131°; C2-C4-C5-C6 -64°; C4-C5-C6-O7 169°; C5-C6-O7-H32 -68°; C2-C4-C8-C9 45°", "delta_e_kj_per_mol": 20.3}
{"conformer": "5", "shape": "C1-C2-C4-C5 20°; C2-C4-C5-C6 78°; C4-C5-C6-O7 -66°; C5-C6-O7-H32 178°; C2-C4-C8-C9 -56°", "delta_e_kj_per_mol": 25.4}

CO[C@@H]1NC(=O)[C@@H]1Br:

{"conformer": "1", "shape": "C1-O2-C3-N4 -171°", "delta_e_kj_per_mol": 0.0}
{"conformer": "2", "shape": "C1-O2-C3-N4 -74°", "delta_e_kj_per_mol": 3.9}
{"conformer": "3", "shape": "C1-O2-C3-N4 32°", "delta_e_kj_per_mol": 5.6}

CO[C@@H]1NC(=O)[C@H]1Br:

{"conformer": "1", "shape": "C1-O2-C3-N4 -179°", "delta_e_kj_per_mol": 0.0}
{"conformer": "2", "shape": "C1-O2-C3-N4 -76°", "delta_e_kj_per_mol": 1.7}
{"conformer": "3", "shape": "C1-O2-C3-N4 55°", "delta_e_kj_per_mol": 3.8}